Calculated geometry and vibrations of CP(C)c1cncc(/C=C\c2cc(C(F)(F)/C=N/O)on2)c1, C14H14F2N3O2P (gas phase, Å, at the energy minimum)

36
C14H14F2N3O2P
C 1.3644 -3.2581 2.1021
P 0.2416 -2.2038 1.1147
C -1.1767 -2.0722 2.2676
C 0.9859 -0.5514 1.3220
C 2.3250 -0.3628 1.6710
N 2.8931 0.8346 1.8423
C 2.1236 1.9061 1.6703
C 0.7798 1.8531 1.2875
C 0.0045 3.0981 1.1637
C -0.9402 3.3668 0.2525
C -1.2655 2.5066 -0.8903
C -0.3725 1.8967 -1.8169
C -1.2035 1.2555 -2.6652
C -0.9354 0.3590 -3.8325
F -1.9318 0.4762 -4.7439
F 0.2049 0.7880 -4.4452
C -0.7678 -1.0855 -3.4800
N -0.6156 -1.3793 -2.2517
O -0.4184 -2.7224 -2.0586
O -2.4834 1.4352 -2.3147
N -2.5183 2.2465 -1.1871
C 0.2146 0.5921 1.1089
H 1.5744 -2.8285 3.0816
H 2.2988 -3.4267 1.5704
H 0.8789 -4.2247 2.2333
H -0.8561 -1.7659 3.2631
H -1.6680 -3.0429 2.3261
H -1.9003 -1.3547 1.8855
H 2.9773 -1.2105 1.8345
H 2.5975 2.8666 1.8373
H 0.2122 3.8559 1.9101
H -1.4987 4.2896 0.3294
H 0.7007 1.9330 -1.8370
H -0.7432 -1.8133 -4.2844
H -0.2531 -2.7652 -1.0967
H -0.8285 0.5083 0.8303

Harmonic vibrations (cm^-1): 10, 27, 32, 43, 75, 99, 104, 114, 126, 130, 174, 190, 202, 211, 219, 242, 250, 263, 277, 304, 334, 353, 391, 398, 409, 411, 434, 487, 510, 548, 573, 610, 623, 661, 680, 696, 702, 726, 727, 740, 754, 768, 808, 834, 841, 886, 905, 918, 918, 938, 951, 954, 972, 975, 987, 990, 1013, 1031, 1040, 1097, 1124, 1136, 1173, 1188, 1200, 1239, 1242, 1277, 1311, 1319, 1335, 1339, 1355, 1403, 1446, 1453, 1465, 1466, 1470, 1476, 1485, 1512, 1513, 1595, 1625, 1651, 1695, 1704, 3034, 3036, 3124, 3126, 3134, 3135, 3156, 3159, 3162, 3175, 3182, 3192, 3287, 3494
Zero-point energy: 696 kJ/mol
Entropy at 298.15 K (vibrations below 60 cm^-1 counted as 60): 628.8 J/(mol K)
Rotational constants (GHz): 0.337, 0.203, 0.155